Effects of one substituent (calculated, isolated molecules, 298.15 K, from a machine-learned potential, ±0.6 kcal/mol)

**Addition of hydrogen cyanide to the carbonyl group with C#N**

substituent: molecule | product | reaction enthalpy (kcal/mol)
fluoro: CSCC(=O)c1cccc(F)c1 | CSCC(O)(C#N)c1cccc(F)c1 | -9.7
mercapto: CSCC(=O)c1cccc(S)c1 | CSCC(O)(C#N)c1cccc(S)c1 | -9.7
aminomethyl: CSCC(=O)c1cccc(CN)c1 | CSCC(O)(C#N)c1cccc(CN)c1 | -9.6
methylsulfonyl: CSCC(=O)c1cccc(S(C)(=O)=O)c1 | CSCC(O)(C#N)c1cccc(S(C)(=O)=O)c1 | -9.5
methoxy: COc1cccc(C(=O)CSC)c1 | COc1cccc(C(O)(C#N)CSC)c1 | -9.5
carboxy: CSCC(=O)c1cccc(C(=O)O)c1 | CSCC(O)(C#N)c1cccc(C(=O)O)c1 | -9.4
nitro: CSCC(=O)c1cccc([N+](=O)[O-])c1 | CSCC(O)(C#N)c1cccc([N+](=O)[O-])c1 | -9.3
ethynyl: C#Cc1cccc(C(=O)CSC)c1 | C#Cc1cccc(C(O)(C#N)CSC)c1 | -8.0

**Bond dissociation enthalpy**

substituent: molecule | product | bond dissociation enthalpy (kcal/mol)
dimethylamino: CN(C)c1ccn[nH]1 | CN(C)c1c[c]n[nH]1 + [H] | 116.3
amino: Nc1ccn[nH]1 | Nc1c[c]n[nH]1 + [H] | 116.5
ethyl: CCc1ccn[nH]1 | CCc1c[c]n[nH]1 + [H] | 117.0
cyclobutyl: c1cc(C2CCC2)[nH]n1 | [c]1cc(C2CCC2)[nH]n1 + [H] | 117.0
trifluoromethoxy: FC(F)(F)Oc1ccn[nH]1 | FC(F)(F)Oc1c[c]n[nH]1 + [H] | 117.3
4-chlorophenyl: Clc1ccc(-c2ccn[nH]2)cc1 | Clc1ccc(-c2c[c]n[nH]2)cc1 + [H] | 117.4
2-furyl: c1coc(-c2ccn[nH]2)c1 | [c]1cc(-c2ccco2)[nH]n1 + [H] | 117.6
nitro: O=[N+]([O-])c1ccn[nH]1 | O=[N+]([O-])c1c[c]n[nH]1 + [H] | 118.4

**Proton affinity**

substituent: molecule | product | proton affinity (kcal/mol)
difluoromethyl: C=C(C)CC(C)OC(=O)CC(F)F | C=C(C)CC(C)[OH+]C(=O)CC(F)F | 186.3
bromo: C=C(C)CC(C)OC(=O)CBr | C=C(C)CC(C)[OH+]C(=O)CBr | 189.1
4-cyanophenyl: C=C(C)CC(C)OC(=O)Cc1ccc(C#N)cc1 | C=C(C)CC(C)[OH+]C(=O)Cc1ccc(C#N)cc1 | 190.8
H: C=C(C)CC(C)OC(C)=O | C=C(C)CC(C)[OH+]C(C)=O | 191.0
4-chlorophenyl: C=C(C)CC(C)OC(=O)Cc1ccc(Cl)cc1 | C=C(C)CC(C)[OH+]C(=O)Cc1ccc(Cl)cc1 | 192.3
fluoromethyl: C=C(C)CC(C)OC(=O)CCF | C=C(C)CC(C)[OH+]C(=O)CCF | 192.9
propargyl: C#CCCC(=O)OC(C)CC(=C)C | C#CCCC(=O)[OH+]C(C)CC(=C)C | 193.2
cyclobutyl: C=C(C)CC(C)OC(=O)CC1CCC1 | C=C(C)CC(C)[OH+]C(=O)CC1CCC1 | 194.3